**Bond lengths and angles (computed, isolated molecules, atoms numbered as in the SMILES, hydrogens last)**

COC(=O)C[C@H](C)CCc1ccccc1:

| bond | length (Å) |
| --- | --- |
| C1-O2 | 1.431 |
| O2-C3 | 1.345 |
| C3=O4 | 1.205 |
| C3-C5 | 1.506 |
| C5-C6 | 1.523 |
| C6-C7 | 1.524 |
| C6-C8 | 1.528 |
| C8-C9 | 1.531 |
| C9-C10 | 1.508 |
| C10:C11 | 1.397 |
| C11:C12 | 1.389 |
| C12:C13 | 1.392 |
| C13:C14 | 1.389 |
| C14:C15 | 1.392 |
| C15:C10 | 1.393 |

| angle | value (degrees) |
| --- | --- |
| C1-O2-C3 | 114.4 |
| O2-C3-O4 | 123.0 |
| O2-C3-C5 | 111.0 |
| O4-C3-C5 | 125.9 |
| C3-C5-C6 | 113.7 |
| C5-C6-C7 | 109.9 |
| C5-C6-C8 | 110.3 |
| C7-C6-C8 | 111.8 |
| C6-C8-C9 | 114.4 |
| C8-C9-C10 | 113.8 |
| C9-C10-C11 | 121.0 |
| C9-C10-C15 | 120.6 |
| C11-C10-C15 | 118.4 |
| C10-C11-C12 | 120.8 |

COC(=O)C[C@H](C)CF:

| bond | length (Å) |
| --- | --- |
| C1-O2 | 1.432 |
| O2-C3 | 1.341 |
| C3=O4 | 1.206 |
| C3-C5 | 1.505 |
| C5-C6 | 1.523 |
| C6-C7 | 1.524 |
| C6-C8 | 1.514 |
| C8-F9 | 1.395 |

| angle | value (degrees) |
| --- | --- |
| C1-O2-C3 | 114.6 |
| O2-C3-O4 | 123.3 |
| O2-C3-C5 | 111.1 |
| O4-C3-C5 | 125.7 |
| C3-C5-C6 | 113.6 |
| C5-C6-C7 | 110.4 |
| C5-C6-C8 | 111.3 |
| C7-C6-C8 | 111.0 |
| C6-C8-F9 | 109.8 |

COC[C@H](C)CBr:

| bond | length (Å) |
| --- | --- |
| C1-O2 | 1.409 |
| O2-C3 | 1.410 |
| C3-C4 | 1.515 |
| C4-C5 | 1.521 |
| C4-C6 | 1.518 |
| C6-Br7 | 1.955 |

| angle | value (degrees) |
| --- | --- |
| C1-O2-C3 | 111.6 |
| O2-C3-C4 | 108.9 |
| C3-C4-C5 | 110.7 |
| C3-C4-C6 | 111.9 |
| C5-C4-C6 | 113.1 |
| C4-C6-Br7 | 113.1 |

COC[C@H](C)CC(C)(C)C:

| bond | length (Å) |
| --- | --- |
| C1-O2 | 1.407 |
| O2-C3 | 1.410 |
| C3-C4 | 1.516 |
| C4-C5 | 1.525 |
| C4-C6 | 1.536 |
| C6-C7 | 1.537 |
| C7-C8 | 1.527 |
| C7-C9 | 1.528 |
| C7-C10 | 1.528 |

| angle | value (degrees) |
| --- | --- |
| C1-O2-C3 | 111.6 |
| O2-C3-C4 | 109.3 |
| C3-C4-C5 | 109.0 |
| C3-C4-C6 | 110.6 |
| C5-C4-C6 | 112.3 |
| C4-C6-C7 | 116.8 |
| C6-C7-C8 | 111.8 |
| C6-C7-C9 | 107.8 |
| C6-C7-C10 | 110.3 |
| C8-C7-C9 | 108.8 |
| C8-C7-C10 | 109.4 |
| C9-C7-C10 | 108.7 |

COC[C@H](C)CC(C)=O:

| bond | length (Å) |
| --- | --- |
| C1-O2 | 1.415 |
| O2-C3 | 1.413 |
| C3-C4 | 1.524 |
| C4-C5 | 1.522 |
| C4-C6 | 1.526 |
| C6-C7 | 1.518 |
| C7-C8 | 1.502 |
| C7=O9 | 1.213 |

| angle | value (degrees) |
| --- | --- |
| C1-O2-C3 | 112.8 |
| O2-C3-C4 | 113.6 |
| C3-C4-C5 | 109.2 |
| C3-C4-C6 | 109.7 |
| C5-C4-C6 | 111.3 |
| C4-C6-C7 | 112.8 |
| C6-C7-C8 | 117.2 |
| C6-C7-O9 | 120.5 |
| C8-C7-O9 | 122.2 |

COC[C@H](C)CCl:

| bond | length (Å) |
| --- | --- |
| C1-O2 | 1.409 |
| O2-C3 | 1.410 |
| C3-C4 | 1.515 |
| C4-C5 | 1.522 |
| C4-C6 | 1.519 |
| C6-Cl7 | 1.794 |

| angle | value (degrees) |
| --- | --- |
| C1-O2-C3 | 111.5 |
| O2-C3-C4 | 108.9 |
| C3-C4-C5 | 110.6 |
| C3-C4-C6 | 111.6 |
| C5-C4-C6 | 112.8 |
| C4-C6-Cl7 | 112.4 |